# Reaction enthalpies from bond strengths (calculated, isolated molecules, 298.15 K, bond dissociation enthalpies in kcal/mol, ±0.5 kcal/mol)

CCOC1CCCC1C + hydrogen chloride (Cl) → CC1CCCC1Cl + ethanol (CCO): ΔH -0.9 kcal/mol
  broken: C-O in CCOC1CCCC1C 84.5, Cl-H in hydrogen chloride (Cl) 103.0
  formed: C-Cl in CC1CCCC1Cl 83.6, O-H in ethanol (CCO) 104.8